Calculated bonds broken and formed (isolated molecules, 298.15 K, bond dissociation enthalpies in kJ/mol, ±2 kJ/mol)

CC(C)(C)COC(=S)CC#N + C -> COCC(C)(C)C + N#CCC=S; broken O-C in CC(C)(C)COC(=S)CC#N 407, C-H in C 438; formed O-C in COCC(C)(C)C 347, C-H in N#CCC=S 390; ΔH 845 - 737 = 108 kJ/mol